(SrO)4 clusters (±0.5 kcal/mol), computed

| isomer | shape | neighbours per atom | relative energy (kcal/mol) |
| --- | --- | --- | --- |
| A | round | 3.0 | 0 |
| B | flat | 2.5 | 58 |
| C | long | 2.8 | 69 |
| D | flattened | 2.2 | 72 |
| E | compact | 2.8 | 73 |
| F | compact | 2.5 | 78 |
| G | flat | 2.0 | 81 |

Isomer A (Å):
Sr 1.347 -0.148 1.573
Sr -1.960 -0.224 0.936
O -1.395 -0.726 -1.227
Sr 0.111 -2.355 -0.653
O -0.257 1.304 0.820
O 1.648 -0.656 -0.640
O -0.320 -1.718 1.505
Sr 0.179 0.930 -1.398

Neighbours:
O: 4 with 3 Sr
Sr: 4 with 3 O

Isomer B (Å):
8
Sr4O4
O       1.190      1.907      2.829
O      -0.912     -2.546     -1.890
Sr     -0.344      1.058      1.403
O       1.008     -0.867      1.690
Sr      0.629     -1.701     -0.468
O      -0.717      0.228     -0.758
Sr     -2.049     -0.806     -2.202
Sr      2.336      0.172      3.137

Neighbours:
O: 2 with 2 Sr, 2 with 3 Sr
Sr: 2 with 3 O, 2 with 2 O

Isomer C (Å):
O (-0.28, -0.96, -0.65); Sr (1.31, -1.49, -2.36); Sr (-0.49, -2.40, -5.16); O (-0.52, -3.22, -3.16); Sr (-1.77, -1.47, -2.22); O (2.73, -0.85, -0.73); Sr (1.33, -0.37, 0.76); O (-0.51, -0.58, -3.99)

Neighbours:
O: 3 with 3 Sr, 1 with 2 Sr
Sr: 2 with 2 O, 1 with 4 O, 1 with 3 O